# Enthalpies of homolysis of C=CC(CC(C)=O)OC(C)=O (calculated, gas phase, 298.15 K, machine-learned potential, ±0.5 kcal/mol)

| bond | radicals formed | enthalpy of homolysis (kcal/mol) |
| --- | --- | --- |
| C-C | C=C[CH]OC(C)=O + [CH2]C(C)=O | 68.4 |
| C-O | C=C[CH]CC(C)=O + CC([O])=O | 74.9 |
| C-C | [CH2]C(C=C)OC(C)=O + C[C]=O (acetyl radical) | 84.4 |
| C-H | C=C[C](CC(C)=O)OC(C)=O + [H] (hydrogen atom) | 84.4 |
| C-C | C=CC(C[C]=O)OC(C)=O + [CH3] (methyl radical) | 85.1 |
| C-C | C=CC(CC(C)=O)O[C]=O + [CH3] (methyl radical) | 93.6 |
| C-H | C=CC([CH]C(C)=O)OC(C)=O + [H] (hydrogen atom) | 93.6 |
| C-H | [CH2]C(=O)CC(C=C)OC(C)=O + [H] (hydrogen atom) | 96.7 |
| C-H | [CH2]C(=O)OC(C=C)CC(C)=O + [H] (hydrogen atom) | 98.9 |
| C-C | [CH]=C (vinyl radical) + CC(=O)C[CH]OC(C)=O | 99.4 |
| C-O | C=CC([O])CC(C)=O + C[C]=O (acetyl radical) | 99.8 |
| C-H | C=[C]C(CC(C)=O)OC(C)=O + [H] (hydrogen atom) | 109.2 |
| C-H | [CH]=CC(CC(C)=O)OC(C)=O + [H] (hydrogen atom) | 111.7 |